# Conformers (calculated, isolated molecules, atoms numbered as in the SMILES, hydrogens last, machine-learned potential, ±0.4 kJ/mol)

## CP(C)c1cc(CSc2nnn[nH]2)cc(C(F)F)c1

conformer	shape	relative energy (kJ/mol)
1	C1-P2-C4-C5 8°; C5-C6-C7-S8 -98°; C6-C7-S8-C9 53°; C7-S8-C9-N10 70°; C14-C15-C16-F17 -146°	0.00
2	C1-P2-C4-C5 -169°; C5-C6-C7-S8 105°; C6-C7-S8-C9 -67°; C7-S8-C9-N10 -30°; C14-C15-C16-F17 24°	1.99
3	C1-P2-C4-C5 -54°; C5-C6-C7-S8 -102°; C6-C7-S8-C9 54°; C7-S8-C9-N10 68°; C14-C15-C16-F17 -130°	3.37
4	C1-P2-C4-C5 2°; C5-C6-C7-S8 99°; C6-C7-S8-C9 -72°; C7-S8-C9-N10 -24°; C14-C15-C16-F17 -144°	4.03
5	C1-P2-C4-C5 -115°; C5-C6-C7-S8 -72°; C6-C7-S8-C9 -69°; C7-S8-C9-N10 -25°; C14-C15-C16-F17 64°	6.64

## CCc1cocc1CC

conformer	shape	relative energy (kJ/mol)
1	C1-C2-C3-C4 -5°; C6-C7-C8-C9 -104°	0.00
2	C1-C2-C3-C4 -99°; C6-C7-C8-C9 -99°	1.15
3	C1-C2-C3-C4 -77°; C6-C7-C8-C9 109°	2.78

## COP(=O)(CCCC[N+](=O)[O-])OC

conformer	shape	relative energy (kJ/mol)
1	C1-O2-P3-O4 49°; O2-P3-C5-C6 -63°; P3-C5-C6-C7 -53°; C5-C6-C7-C8 -53°; C6-C7-C8-N9 -56°	0.00
2	C1-O2-P3-O4 -48°; O2-P3-C5-C6 -167°; P3-C5-C6-C7 -57°; C5-C6-C7-C8 -53°; C6-C7-C8-N9 -56°	2.60
3	C1-O2-P3-O4 41°; O2-P3-C5-C6 -52°; P3-C5-C6-C7 177°; C5-C6-C7-C8 -60°; C6-C7-C8-N9 -54°	5.48
4	C1-O2-P3-O4 33°; O2-P3-C5-C6 168°; P3-C5-C6-C7 55°; C5-C6-C7-C8 60°; C6-C7-C8-N9 -178°	7.87
5	C1-O2-P3-O4 -50°; O2-P3-C5-C6 -174°; P3-C5-C6-C7 -176°; C5-C6-C7-C8 180°; C6-C7-C8-N9 62°	8.29

## C#COC(=O)[C@]1(C(C)(C)C)C[C@H](F)[C@](O)(CN)[C@H](C#N)S1

conformer	shape	relative energy (kJ/mol)
1	C2-O3-C4-O5 -1°; O3-C4-C6-C7 -94°; C4-C6-C7-C8 -68°; C12-C14-O15-H35 -83°; C12-C14-C16-N17 62°; hydrogen bond O15-H···N17 2.18 Å	0.00
2	C2-O3-C4-O5 0°; O3-C4-C6-C7 -102°; C4-C6-C7-C8 50°; C12-C14-O15-H35 -156°; C12-C14-C16-N17 170°; C4 on C6 axial; C7 on C6 equatorial; F13 on C12 axial; O15 on C14 axial; C16 on C14 equatorial; C19 on C18 axial; hydrogen bond O15-H···N17 2.14 Å	2.72
3	C2-O3-C4-O5 0°; O3-C4-C6-C7 -100°; C4-C6-C7-C8 50°; C12-C14-O15-H35 -87°; C12-C14-C16-N17 72°; C4 on C6 axial; C7 on C6 equatorial; F13 on C12 axial; O15 on C14 axial; C16 on C14 equatorial; C19 on C18 axial; hydrogen bond O15-H···N17 2.04 Å	4.42
4	C2-O3-C4-O5 0°; O3-C4-C6-C7 -80°; C4-C6-C7-C8 -46°; C12-C14-O15-H35 -96°; C12-C14-C16-N17 82°; hydrogen bond O15-H···N17 1.96 Å	8.00
5	C2-O3-C4-O5 -2°; O3-C4-C6-C7 -95°; C4-C6-C7-C8 44°; C12-C14-O15-H35 -139°; C12-C14-C16-N17 148°; C4 on C6 equatorial; C7 on C6 axial; F13 on C12 equatorial; O15 on C14 equatorial; C16 on C14 axial; C19 on C18 equatorial; hydrogen bond O15-H···N17 1.90 Å	9.43

## C#COC(=O)[C@]1(C(C)(C)C)C[C@H](F)[C@@](O)(CN)[C@@H](C#N)S1

conformer	shape	relative energy (kJ/mol)
1	C2-O3-C4-O5 -1°; O3-C4-C6-C7 71°; C4-C6-C7-C8 -80°; C12-C14-O15-H35 -45°; C12-C14-C16-N17 -52°; C4 on C6 axial; C7 on C6 equatorial; F13 on C12 axial; O15 on C14 equatorial; C16 on C14 axial; C19 on C18 equatorial	0.00
2	C2-O3-C4-O5 -1°; O3-C4-C6-C7 -108°; C4-C6-C7-C8 170°; C12-C14-O15-H35 -44°; C12-C14-C16-N17 -52°; C4 on C6 axial; C7 on C6 equatorial; F13 on C12 axial; O15 on C14 equatorial; C16 on C14 axial; C19 on C18 equatorial	1.16
3	C2-O3-C4-O5 -2°; O3-C4-C6-C7 71°; C4-C6-C7-C8 41°; C12-C14-O15-H35 -47°; C12-C14-C16-N17 -60°; C4 on C6 axial; C7 on C6 equatorial; F13 on C12 axial; O15 on C14 equatorial; C16 on C14 axial; C19 on C18 equatorial	10.17
4	C2-O3-C4-O5 -2°; O3-C4-C6-C7 -97°; C4-C6-C7-C8 53°; C12-C14-O15-H35 -32°; C12-C14-C16-N17 -62°	15.96
5	C2-O3-C4-O5 0°; O3-C4-C6-C7 -109°; C4-C6-C7-C8 50°; C12-C14-O15-H35 169°; C12-C14-C16-N17 -155°; C4 on C6 axial; C7 on C6 equatorial; F13 on C12 axial; O15 on C14 equatorial; C16 on C14 axial; C19 on C18 equatorial	16.19

## C#COC(=O)[C@]1(C(C)(C)C)C[C@@H](F)[C@](O)(CN)[C@H](C#N)S1

conformer	shape	relative energy (kJ/mol)
1	C2-O3-C4-O5 -1°; O3-C4-C6-C7 -75°; C4-C6-C7-C8 -43°; C12-C14-O15-H35 -96°; C12-C14-C16-N17 84°; C4 on C6 axial; C7 on C6 equatorial; F13 on C12 equatorial; O15 on C14 axial; C16 on C14 equatorial; C19 on C18 axial; hydrogen bond O15-H···N17 1.97 Å	0.00
2	C2-O3-C4-O5 -2°; O3-C4-C6-C7 -86°; C4-C6-C7-C8 173°; C12-C14-O15-H35 -157°; C12-C14-C16-N17 173°; C4 on C6 axial; C7 on C6 equatorial; F13 on C12 equatorial; O15 on C14 axial; C16 on C14 equatorial; C19 on C18 axial; hydrogen bond O15-H···N17 2.14 Å	6.20
3	C2-O3-C4-O5 2°; O3-C4-C6-C7 102°; C4-C6-C7-C8 -170°; C12-C14-O15-H35 -157°; C12-C14-C16-N17 172°; C4 on C6 axial; C7 on C6 equatorial; F13 on C12 equatorial; O15 on C14 axial; C16 on C14 equatorial; C19 on C18 axial; hydrogen bond O15-H···N17 2.13 Å	8.16
4	C2-O3-C4-O5 1°; O3-C4-C6-C7 104°; C4-C6-C7-C8 69°; C12-C14-O15-H35 78°; C12-C14-C16-N17 -177°; C4 on C6 axial; C7 on C6 equatorial; F13 on C12 equatorial; O15 on C14 axial; C16 on C14 equatorial; C19 on C18 axial	16.19